Bonds broken and formed, computed (gas phase, 298.15 K, bond dissociation enthalpies in kJ/mol, ±1.8 kJ/mol)

C=C(O)COC + hydrogen fluoride (F) → C=C(F)COC + water (O): ΔH 19.5 kJ/mol
  broken: C-O in C=C(O)COC 466.8, F-H in hydrogen fluoride (F) 570.3
  formed: C-F in C=C(F)COC 521.2, O-H in water (O) 496.4